Computed geometry and vibrations of CP(C)CC(=O)CC(C)(C)C, C9H19OP (isolated molecules, Å, at the energy minimum):

30
CP(C)CC(=O)CC(C)(C)C
C -2.337 2.307 -2.635
P -0.962 1.266 -2.008
C -1.243 -0.246 -3.004
C -1.751 0.721 -0.415
C -0.863 -0.288 0.270
O -1.042 -1.477 0.111
C 0.254 0.296 1.109
C 1.391 -0.631 1.549
C 0.888 -1.694 2.523
C 2.042 -1.291 0.334
C 2.431 0.236 2.257
H -2.113 2.613 -3.657
H -2.426 3.206 -2.027
H -3.287 1.772 -2.626
H -0.931 -0.059 -4.030
H -2.292 -0.548 -2.996
H -0.642 -1.063 -2.607
H -1.865 1.615 0.201
H -2.725 0.272 -0.611
H 0.663 1.140 0.544
H -0.226 0.739 1.990
H 1.719 -2.319 2.853
H 0.139 -2.331 2.059
H 0.450 -1.228 3.408
H 1.354 -1.977 -0.156
H 2.358 -0.539 -0.392
H 2.925 -1.852 0.642
H 1.993 0.756 3.111
H 3.253 -0.380 2.624
H 2.846 0.984 1.579

Vibrational wavenumbers, cm⁻¹: 23, 31, 56, 124, 134, 175, 183, 202, 209, 230, 257, 264, 276, 284, 309, 335, 350, 396, 401, 460, 526, 617, 681, 717, 734, 775, 809, 834, 858, 883, 924, 943, 950, 956, 964, 969, 971, 1046, 1063, 1080, 1164, 1200, 1212, 1260, 1295, 1319, 1323, 1335, 1391, 1400, 1400, 1426, 1447, 1453, 1464, 1468, 1476, 1479, 1485, 1494, 1499, 1510, 1517, 1531, 1758, 3002, 3020, 3025, 3026, 3029, 3029, 3042, 3044, 3092, 3095, 3097, 3103, 3111, 3116, 3117, 3126, 3131, 3133, 3140
Zero-point energy: 692.5 kJ/mol
Entropy at 298.15 K (vibrations below 60 cm^-1 counted as 60): 501.0 J/(mol K)
Rotational constants (GHz): 1.845, 0.453, 0.440